# Enthalpies of isomers of C13H12N2, calculated (isolated molecules, 298.15 K, ±0.2 kcal/mol)

| isomer | ΔH relative to the lowest isomer listed (kcal/mol) |
| --- | --- |
| N#Cc1ccc(/C=C/C=C/C=C/N)cc1 | 0.0 |
| N#Cc1ccc(/C=C/C=C\C=C/N)cc1 | 1.5 |
| N#Cc1ccc(/C=C/C=C\C=C\N)cc1 | 0.9 |
| N#Cc1ccc(/C=C/C=C/C=C\N)cc1 | 0.2 |